Electron affinities of radicals, computed (gas phase, 298.15 K, ±0.019 eV):

radical,anion,electron affinity (eV)
C=CC(=C)C([NH])=O,C=CC(=C)C([NH-])=O,3.011
C=CC(=C)[CH]C#N,C=CC(=C)[CH-]C#N,1.859